## Computed bonds broken and formed (isolated molecules, 298.15 K, bond dissociation enthalpies in kJ/mol, from a machine-learned potential, ±2 kJ/mol)

CC(=O)OCNCC=O + [H][H] → CC=O + O=CCNCO
Broken: C-O in CC(=O)OCNCC=O 422.4, H-H in [H][H] 435.4
Formed: C-H in CC=O 372.9, O-H in O=CCNCO 445.8
ΔH = 857.8 - 818.7 = 39.1 kJ/mol